## Enthalpies of homolysis of COc1ccc(-c2ccc(N)cc2)s1, calculated (isolated molecules, 298.15 K, machine-learned potential, ±2 kJ/mol)

bond: radicals formed; enthalpy of homolysis (kJ/mol)
- C-C: COc1cc[c]s1 + Nc1cc[c]cc1; 521
- C-H: COc1[c]cc(-c2ccc(N)cc2)s1 + [H]; 485
- C-H: COc1c[c]c(-c2ccc(N)cc2)s1 + [H]; 479
- C-H: COc1ccc(-c2c[c]c(N)cc2)s1 + [H]; 474
- C-H: COc1ccc(-c2[c]cc(N)cc2)s1 + [H]; 470
- C-N: COc1ccc(-c2cc[c]cc2)s1 + [NH2]; 436
- C-O: C[O] + Nc1ccc(-c2cc[c]s2)cc1; 427
- C-H: [CH2]Oc1ccc(-c2ccc(N)cc2)s1 + [H]; 410
- N-H: COc1ccc(-c2ccc([NH])cc2)s1 + [H]; 367
- C-O: [CH3] + Nc1ccc(-c2ccc([O])s2)cc1; 185